Isomers (computed, isolated molecules, 298.15 K)

**C9H17NO2 (±0.02 eV)**

isomer: relative enthalpy (eV)
- NC(=O)[C@H]1CCC[C@@H](CCO)C1: 0.000
- N[C@H]1CCCC[C@H](C(=O)O)CC1: 0.272
- CN[C@H]1CCCO[C@@H]1CC(C)=O: 1.181
- CC(=O)[C@]1(N(C)C)CC[C@@H](O)C1: 1.305
- CO[C@H]1C[C@]1(C(N)=O)C(C)(C)C: 1.419

**C11H11NO (±0.01 eV)**

- N#CCCO/C=C/c1ccccc1: 0.000
- N#CCCO/C=C\c1ccccc1: 0.035

**C13H12O2S (±0.03 eV)**

- CC(=O)Oc1ccc(-c2ccc(C)cc2)s1: 0.000
- COc1ccc(-c2ccc(C(C)=O)s2)cc1: 0.408